Molecules relaxed and distorted, computed positions (Å). Atoms in the order of the SMILES, hydrogens last

# CC#C/C=C/C=C\C=C\NC(C)=O

Relaxed:
Positions:
C1 5.356 1.183 -2.971
C2 4.578 1.212 -1.738
C3 3.923 1.232 -0.720
C4 3.178 1.263 0.489
C5 1.903 0.829 0.591
C6 1.162 0.866 1.827
C7 -0.115 0.455 1.997
C8 -0.979 -0.094 0.980
C9 -2.238 -0.474 1.256
N10 -3.108 -1.007 0.314
C11 -4.388 -1.399 0.629
C12 -5.168 -2.002 -0.511
O13 -4.843 -1.283 1.748
H14 4.913 1.836 -3.721
H15 5.394 0.174 -3.378
H16 6.376 1.516 -2.790
H17 3.674 1.660 1.367
H18 1.426 0.439 -0.298
H19 1.687 1.261 2.690
H20 -0.548 0.542 2.987
H21 -0.603 -0.202 -0.030
H22 -2.672 -0.392 2.242
H23 -2.786 -1.123 -0.630
H24 -6.189 -1.633 -0.465
H25 -5.194 -3.082 -0.377
H26 -4.740 -1.778 -1.486

0.366 eV higher:
Positions:
C1 5.356 1.183 -2.971
C2 4.578 1.212 -1.738
C3 3.923 1.232 -0.720
C4 3.178 1.263 0.489
C5 1.903 0.829 0.591
C6 1.162 0.866 1.827
C7 -0.115 0.455 1.997
C8 -0.979 -0.094 0.980
C9 -2.238 -0.474 1.256
N10 -3.108 -1.007 0.314
C11 -4.388 -1.399 0.629
C12 -5.168 -2.002 -0.511
O13 -4.843 -1.283 1.748
H14 4.966 1.757 -3.632
H15 5.394 0.174 -3.378
H16 6.376 1.516 -2.790
H17 3.674 1.660 1.367
H18 1.426 0.439 -0.298
H19 1.687 1.261 2.690
H20 -0.548 0.542 2.987
H21 -0.603 -0.202 -0.030
H22 -2.672 -0.392 2.242
H23 -2.786 -1.123 -0.630
H24 -6.189 -1.633 -0.465
H25 -5.194 -3.082 -0.377
H26 -4.740 -1.778 -1.486

# C=C(C)CSSCC#CC

Relaxed:
Positions:
C1 -1.546 0.985 -0.619
C2 -0.862 1.630 0.329
C3 -0.999 3.101 0.577
C4 0.123 0.892 1.175
S5 1.869 1.287 0.769
S6 2.061 0.761 -1.175
C7 2.455 -1.021 -1.080
C8 1.319 -1.846 -0.700
C9 0.361 -2.507 -0.382
C10 -0.812 -3.283 0.009
H11 -2.252 1.505 -1.253
H12 -1.401 -0.074 -0.787
H13 -0.038 3.601 0.448
H14 -1.327 3.291 1.600
H15 -1.718 3.549 -0.105
H16 -0.005 -0.184 1.101
H17 0.051 1.190 2.224
H18 3.284 -1.145 -0.386
H19 2.804 -1.278 -2.081
H20 -1.243 -3.791 -0.852
H21 -0.550 -4.034 0.753
H22 -1.576 -2.634 0.435

0.365 eV higher:
Positions:
C1 -1.546 0.985 -0.619
C2 -0.862 1.630 0.329
C3 -0.999 3.101 0.577
C4 0.123 0.892 1.175
S5 1.869 1.287 0.769
S6 2.061 0.761 -1.175
C7 2.455 -1.021 -1.080
C8 1.319 -1.846 -0.700
C9 0.361 -2.507 -0.382
C10 -0.812 -3.283 0.009
H11 -2.252 1.505 -1.253
H12 -1.401 -0.074 -0.787
H13 -0.038 3.601 0.448
H14 -1.327 3.291 1.600
H15 -1.718 3.549 -0.105
H16 -0.005 -0.184 1.101
H17 0.051 1.190 2.224
H18 3.284 -1.145 -0.386
H19 2.762 -1.246 -1.961
H20 -1.243 -3.791 -0.852
H21 -0.550 -4.034 0.753
H22 -1.576 -2.634 0.435